Enthalpies of isomers (computed, gas phase, 298.15 K):

C8H11N7O2S2 (±3 kJ/mol)

| isomer | relative enthalpy (kJ/mol) |
| --- | --- |
| CS[C@H](CNC(N)=O)c1nonc1Cc1nnns1 | 159.9 |
| CC(=O)N[C@H](Oc1nsnc1SCN)n1nccn1 | 0.0 |

C9H12O2S2 (±1 kJ/mol)

| isomer | relative enthalpy (kJ/mol) |
| --- | --- |
| CS(=O)(=O)C#C[C@H]1[C@@H]2CCSC[C@H]12 | 0.0 |
| CS(=O)(=O)C#C[C@H]1[C@H]2CCSC[C@H]12 | 95.3 |
| CS(=O)(=O)C#C[C@H]1[C@@H]2CCSC[C@@H]12 | 95.3 |
| CS(=O)(=O)C#C[C@@H]1[C@@H]2CCSC[C@H]12 | 4.2 |

C9H22Si2 (±0.9 kJ/mol)

| isomer | relative enthalpy (kJ/mol) |
| --- | --- |
| C[Si](C)(C)[C@@H]1CC[C@@H]([SiH3])CC1 | 0.0 |
| C[Si](C)(C)[C@@H]1CC[C@H]([SiH3])CC1 | 10.3 |

C7H11F3O (±0.9 kJ/mol)

| isomer | relative enthalpy (kJ/mol) |
| --- | --- |
| C[C@H]1CC[C@H](OC(F)(F)F)C1 | 0.0 |
| C[C@H]1CC[C@@H](OC(F)(F)F)C1 | 0.7 |

C6H10O6S (±1 kJ/mol)

| isomer | relative enthalpy (kJ/mol) |
| --- | --- |
| CC(=O)OC/C=C/COS(=O)(=O)O | 20.4 |
| CC(=O)OC/C=C\COS(=O)(=O)O | 0.0 |

C17H28N4O2S (±1.4 kJ/mol)

| isomer | relative enthalpy (kJ/mol) |
| --- | --- |
| CCO[C@H]1C[C@H](S[C@H]2CC[C@@H](C)OC2)CN[C@H]1Nc1ccncn1 | 4.4 |
| CCO[C@H]1C[C@H](S[C@@H]2CC[C@@H](C)OC2)CN[C@H]1Nc1ccncn1 | 0.0 |
| CCO[C@H]1C[C@H](S[C@@H]2CC[C@@H](C)OC2)CN[C@@H]1Nc1ccncn1 | 30.1 |

C7H14ClO4P (±1 kJ/mol)

| isomer | relative enthalpy (kJ/mol) |
| --- | --- |
| COP(=O)(OC)O[C@H]1CCC[C@@H]1Cl | 0.0 |
| COP(=O)(OC)O[C@H]1CCC[C@H]1Cl | 2.4 |

C7H5N3O3 (±2 kJ/mol)

| isomer | relative enthalpy (kJ/mol) |
| --- | --- |
| COC(=O)c1ccc2nnoc2n1 | 37.3 |
| C#Cc1cnc([N+](=O)[O-])c(NO)c1 | 472.5 |
| O=C[C@H]1Cc2c(C(=O)O)nnnc21 | 164.1 |
| COC(=O)c1ncnc2oncc12 | 10.8 |
| C#Cc1ncnc(OC)c1[N+](=O)[O-] | 372.7 |
| O=C(Oc1ccco1)n1cncn1 | 0.0 |
| COC#COC(=O)c1ccnnn1 | 407.8 |